## Calculated conformers (isolated molecules, atoms numbered as in the SMILES, hydrogens last, ±0.4 kJ/mol)

### C#CCOCc1ccc(C)cc1

conformer: shape | energy above the lowest (kJ/mol)
1: C2-C3-O4-C5 -63°; C3-O4-C5-C6 -63°; O4-C5-C6-C7 127° | 0.00
2: C2-C3-O4-C5 -67°; C3-O4-C5-C6 -177°; O4-C5-C6-C7 33° | 5.11
3: C2-C3-O4-C5 179°; C3-O4-C5-C6 67°; O4-C5-C6-C7 46° | 5.66
4: C2-C3-O4-C5 -178°; C3-O4-C5-C6 179°; O4-C5-C6-C7 148° | 9.59
5: C2-C3-O4-C5 179°; C3-O4-C5-C6 -179°; O4-C5-C6-C7 -151° | 9.61

### C1CC(COCC2CCC2)C1

1: C2-C3-C4-O5 68°; C3-C4-O5-C6 -179°; C4-O5-C6-C7 178°; O5-C6-C7-C8 -53° | 0.00
2: C2-C3-C4-O5 -53°; C3-C4-O5-C6 180°; C4-O5-C6-C7 -180°; O5-C6-C7-C8 -50° | 0.57
3: C2-C3-C4-O5 -174°; C3-C4-O5-C6 179°; C4-O5-C6-C7 -179°; O5-C6-C7-C8 69° | 1.10
4: C2-C3-C4-O5 69°; C3-C4-O5-C6 180°; C4-O5-C6-C7 179°; O5-C6-C7-C8 69° | 1.25
5: C2-C3-C4-O5 -50°; C3-C4-O5-C6 179°; C4-O5-C6-C7 -178°; O5-C6-C7-C8 68° | 2.50

### C1CC1COCC1CC1

1: C2-C3-C4-O5 -83°; C3-C4-O5-C6 180°; C4-O5-C6-C7 180°; O5-C6-C7-C8 -83° | 0.00
2: C2-C3-C4-O5 -83°; C3-C4-O5-C6 -178°; C4-O5-C6-C7 177°; O5-C6-C7-C8 83° | 0.01
3: C2-C3-C4-O5 36°; C3-C4-O5-C6 -179°; C4-O5-C6-C7 179°; O5-C6-C7-C8 83° | 1.11
4: C2-C3-C4-O5 -82°; C3-C4-O5-C6 175°; C4-O5-C6-C7 70°; O5-C6-C7-C8 -162° | 2.09
5: C2-C3-C4-O5 36°; C3-C4-O5-C6 180°; C4-O5-C6-C7 180°; O5-C6-C7-C8 -36° | 2.56

### C=C(C)COC[C@@H]1CO1

1: C1-C2-C4-O5 -129°; C2-C4-O5-C6 67°; C4-O5-C6-C7 -173°; O5-C6-C7-C8 152° | 0.00
2: C1-C2-C4-O5 126°; C2-C4-O5-C6 -67°; C4-O5-C6-C7 -177°; O5-C6-C7-C8 -96° | 1.13
3: C1-C2-C4-O5 -1°; C2-C4-O5-C6 -178°; C4-O5-C6-C7 -69°; O5-C6-C7-C8 157° | 1.46
4: C1-C2-C4-O5 125°; C2-C4-O5-C6 -68°; C4-O5-C6-C7 -177°; O5-C6-C7-C8 153° | 1.87
5: C1-C2-C4-O5 6°; C2-C4-O5-C6 82°; C4-O5-C6-C7 93°; O5-C6-C7-C8 21° | 2.74

### C=C(C)COCCC(C)=O

1: C1-C2-C4-O5 130°; C2-C4-O5-C6 -67°; C4-O5-C6-C7 175°; O5-C6-C7-C8 -61°; C6-C7-C8-C9 113° | 0.00
2: C1-C2-C4-O5 -126°; C2-C4-O5-C6 68°; C4-O5-C6-C7 179°; O5-C6-C7-C8 -179°; C6-C7-C8-C9 -174° | 4.27
3: C1-C2-C4-O5 -124°; C2-C4-O5-C6 -176°; C4-O5-C6-C7 -175°; O5-C6-C7-C8 64°; C6-C7-C8-C9 -110° | 4.83
4: C1-C2-C4-O5 -126°; C2-C4-O5-C6 -177°; C4-O5-C6-C7 -180°; O5-C6-C7-C8 -180°; C6-C7-C8-C9 -175° | 5.79
5: C1-C2-C4-O5 126°; C2-C4-O5-C6 -68°; C4-O5-C6-C7 179°; O5-C6-C7-C8 56°; C6-C7-C8-C9 43° | 5.92

### C=C(C)COCCc1ccccc1

1: C1-C2-C4-O5 -8°; C2-C4-O5-C6 -82°; C4-O5-C6-C7 171°; O5-C6-C7-C8 -66°; C6-C7-C8-C9 88° | 0.00
2: C1-C2-C4-O5 126°; C2-C4-O5-C6 173°; C4-O5-C6-C7 -174°; O5-C6-C7-C8 64°; C6-C7-C8-C9 91° | 0.98
3: C1-C2-C4-O5 -128°; C2-C4-O5-C6 67°; C4-O5-C6-C7 173°; O5-C6-C7-C8 -68°; C6-C7-C8-C9 83° | 1.04
4: C1-C2-C4-O5 -125°; C2-C4-O5-C6 -178°; C4-O5-C6-C7 -178°; O5-C6-C7-C8 180°; C6-C7-C8-C9 -89° | 2.02
5: C1-C2-C4-O5 2°; C2-C4-O5-C6 -177°; C4-O5-C6-C7 -178°; O5-C6-C7-C8 -179°; C6-C7-C8-C9 89° | 2.25